# Deprotonation enthalpies (computed, isolated molecules, 298.15 K, ±0.02 eV)

## CC(=O)OCNCOC(C)=O

| ion formed | atom | deprotonation enthalpy (eV) |
| --- | --- | --- |
| [CH2-]C(=O)OCNCOC(C)=O | C | 15.821 |

## CC(=O)OCNCS(C)(=O)=O

| ion formed | atom | deprotonation enthalpy (eV) |
| --- | --- | --- |
| [CH2-]C(=O)OCNCS(C)(=O)=O | C | 15.582 |
| [CH2-]S(=O)(=O)CNCOC(C)=O | C | 15.707 |
| CC(=O)OCN[CH-]S(C)(=O)=O | C | 15.727 |

## CC(=O)OCNC[N+](=O)[O-]

| ion formed | atom | deprotonation enthalpy (eV) |
| --- | --- | --- |
| CC(=O)OCN[CH-][N+](=O)[O-] | C | 15.252 |
| [CH2-]C(=O)OCNC[N+](=O)[O-] | C | 15.576 |

## CC(=O)OCNCc1ccccc1

| ion formed | atom | deprotonation enthalpy (eV) |
| --- | --- | --- |
| [CH2-]C(=O)OCNCc1ccccc1 | C | 15.916 |

## CC(C)(C)CNCC(F)(F)F

| ion formed | atom | deprotonation enthalpy (eV) |
| --- | --- | --- |
| CC(C)(C)C[N-]CC(F)(F)F | N | 16.248 |

## CC(C)(C)CNCC1CC1

| ion formed | atom | deprotonation enthalpy (eV) |
| --- | --- | --- |
| CC(C)(C)C[N-]CC1CC1 | N | 16.724 |

## CC(C)(C)CNCCc1ccccc1

| ion formed | atom | deprotonation enthalpy (eV) |
| --- | --- | --- |
| CC(C)(C)C[N-]CCc1ccccc1 | N | 16.553 |

## CC(C)(C)CNCN

| ion formed | atom | deprotonation enthalpy (eV) |
| --- | --- | --- |
| CC(C)(C)C[N-]CN | N | 16.591 |
| CC(C)(C)CNC[NH-] | N | 16.898 |

## CC(C)(C)CNCO

| ion formed | atom | deprotonation enthalpy (eV) |
| --- | --- | --- |
| CC(C)(C)CNC[O-] | O | 16.087 |
| CC(C)(C)C[N-]CO | N | 16.362 |

## CC(C)(C)CNCS(C)(=O)=O

| ion formed | atom | deprotonation enthalpy (eV) |
| --- | --- | --- |
| [CH2-]S(=O)(=O)CNCC(C)(C)C | C | 15.699 |
| CC(C)(C)CN[CH-]S(C)(=O)=O | C | 15.981 |